Calculated conformers (gas phase, atoms numbered as in the SMILES, hydrogens last, ±0.004 eV)

**CC(=O)N[C@H]1CCC[C@H]2CC[C@@H](CCc3ccccc3)S[C@@H]21**

{"conformer": "1", "shape": "C1-C2-N4-C5 -168°; C2-N4-C5-C6 -73°; C11-C12-C13-C14 -172°; C12-C13-C14-C15 -173°; C13-C14-C15-C16 -98°; N4 on C5 equatorial; C10 on C9 equatorial; S21 on C22 equatorial; C8 on C9 equatorial; C13 on C12 axial; C5 on C22 equatorial", "relative_energy_ev": 0.000}
{"conformer": "2", "shape": "C1-C2-N4-C5 -172°; C2-N4-C5-C6 -72°; C11-C12-C13-C14 -172°; C12-C13-C14-C15 -172°; C13-C14-C15-C16 -100°; N4 on C5 equatorial; C10 on C9 equatorial; S21 on C22 equatorial; C8 on C9 equatorial; C13 on C12 axial; C5 on C22 equatorial", "relative_energy_ev": 0.011}
{"conformer": "3", "shape": "C1-C2-N4-C5 -169°; C2-N4-C5-C6 -72°; C11-C12-C13-C14 -175°; C12-C13-C14-C15 57°; C13-C14-C15-C16 -105°; N4 on C5 equatorial; C10 on C9 equatorial; S21 on C22 equatorial; C8 on C9 equatorial; C13 on C12 axial; C5 on C22 equatorial", "relative_energy_ev": 0.028}
{"conformer": "4", "shape": "C1-C2-N4-C5 171°; C2-N4-C5-C6 78°; C11-C12-C13-C14 -60°; C12-C13-C14-C15 -59°; C13-C14-C15-C16 -68°; N4 on C5 equatorial; C10 on C9 equatorial; S21 on C22 equatorial; C8 on C9 equatorial; C13 on C12 axial; C5 on C22 equatorial", "relative_energy_ev": 0.055}
{"conformer": "5", "shape": "C1-C2-N4-C5 170°; C2-N4-C5-C6 79°; C11-C12-C13-C14 -58°; C12-C13-C14-C15 -174°; C13-C14-C15-C16 85°; N4 on C5 equatorial; C10 on C9 equatorial; S21 on C22 equatorial; C8 on C9 equatorial; C13 on C12 axial; C5 on C22 equatorial", "relative_energy_ev": 0.068}

**CC(=O)N[C@H]1CCC[C@@H]2CC[C@]2(C)C1**

{"conformer": "1", "shape": "C1-C2-N4-C5 179°; C2-N4-C5-C6 158°", "relative_energy_ev": 0.000}
{"conformer": "2", "shape": "C1-C2-N4-C5 175°; C2-N4-C5-C6 156°", "relative_energy_ev": 0.043}
{"conformer": "3", "shape": "C1-C2-N4-C5 176°; C2-N4-C5-C6 160°", "relative_energy_ev": 0.059}
{"conformer": "4", "shape": "C1-C2-N4-C5 177°; C2-N4-C5-C6 82°", "relative_energy_ev": 0.059}